Calculated dissociation curves (isolated molecules, molecules kept rigid in the shapes that they have in contact, zero with the same shapes far apart, from a machine-learned potential, ±0.1 kcal/mol)

[Br-] (bromide) and OCCO (ethylene glycol), Br···H

| distance (Å) | energy (kcal/mol) |
| --- | --- |
| 1.91 | -20.3 |
| 2.11 | -24.7 |
| 2.31 | -25.8 |
| 2.51 | -25.1 |
| 2.71 | -23.5 |
| 3.01 | -20.5 |
| 3.31 | -17.3 |
| 3.81 | -12.7 |
| 4.31 | -9.3 |
| 5.31 | -5.2 |
| 6.31 | -3.1 |
| 8.31 | -1.3 |

CC(=O)CS and S (hydrogen sulfide), S···S

| distance (Å) | energy (kcal/mol) |
| --- | --- |
| 3.63 | -3.1 |
| 3.83 | -4.3 |
| 4.03 | -4.6 |
| 4.23 | -4.4 |
| 4.43 | -4.0 |
| 4.73 | -3.2 |
| 5.03 | -2.5 |
| 5.53 | -1.6 |
| 6.03 | -1.0 |
| 7.03 | -0.4 |
| 8.03 | -0.2 |
| 10.03 | -0.1 |